# Bond dissociation enthalpies (calculated, isolated molecules, 298.15 K, some bonds left out, ±0.6 kcal/mol)

## CN(Cc1nn[nH]n1)C(=O)Oc1cccc2c1NCOC2

bond  radicals formed                                bond dissociation enthalpy (kcal/mol)
C-O   CN([C]=O)Cc1nn[nH]n1 + [O]c1cccc2c1NCOC2       69.1
C-N   C[N]C(=O)Oc1cccc2c1NCOC2 + [CH2]c1nn[nH]n1     82.6
C-H   CN(Cc1nn[nH]n1)C(=O)Oc1cccc2c1NCO[CH]2 + [H]   83.0
C-H   CN([CH]c1nn[nH]n1)C(=O)Oc1cccc2c1NCOC2 + [H]   87.6
N-H   CN(Cc1nn[nH]n1)C(=O)Oc1cccc2c1[N]COC2 + [H]    89.1
C-H   CN(Cc1nn[nH]n1)C(=O)Oc1cccc2c1N[CH]OC2 + [H]   90.9
C-N   [CH3] + O=C([N]Cc1nn[nH]n1)Oc1cccc2c1NCOC2     92.2
C-H   [CH2]N(Cc1nn[nH]n1)C(=O)Oc1cccc2c1NCOC2 + [H]  96.0
C-N   C[N]Cc1nn[nH]n1 + O=[C]Oc1cccc2c1NCOC2         99.2
C-O   CN(Cc1nn[nH]n1)C([O])=O + [c]1cccc2c1NCOC2     103.1
C-C   [CH2]N(C)C(=O)Oc1cccc2c1NCOC2 + [c]1nn[nH]n1   107.3
C-H   CN(Cc1nn[nH]n1)C(=O)Oc1cc[c]c2c1NCOC2 + [H]    112.5
C-H   CN(Cc1nn[nH]n1)C(=O)Oc1c[c]cc2c1NCOC2 + [H]    113.5
C-H   CN(Cc1nn[nH]n1)C(=O)Oc1[c]ccc2c1NCOC2 + [H]    114.5

## CN(N)c1ccccc1C(O)(OC(F)(F)F)C(=O)O

bond  radicals formed                               bond dissociation enthalpy (kcal/mol)
N-N   C[N]c1ccccc1C(O)(OC(F)(F)F)C(=O)O + [NH2]     47.4
C-N   [CH3] + N[N]c1ccccc1C(O)(OC(F)(F)F)C(=O)O     57.8
C-C   CN(N)c1ccccc1[C](O)OC(F)(F)F + O=[C]O         71.9
C-O   CN(N)c1ccccc1[C](O)C(=O)O + [O]C(F)(F)F       75.8
C-N   C[N]N + O=C(O)C(O)(OC(F)(F)F)c1[c]cccc1       80.5
N-H   CN([NH])c1ccccc1C(O)(OC(F)(F)F)C(=O)O + [H]   80.7
C-O   CN(N)c1ccccc1[C](OC(F)(F)F)C(=O)O + [OH]      89.0
C-H   [CH2]N(N)c1ccccc1C(O)(OC(F)(F)F)C(=O)O + [H]  90.4
C-C   CN(N)c1[c]cccc1 + O=C(O)[C](O)OC(F)(F)F       90.5
O-H   CN(N)c1ccccc1C(O)(OC(F)(F)F)C([O])=O + [H]    91.7
O-H   CN(N)c1ccccc1C([O])(OC(F)(F)F)C(=O)O + [H]    97.3
C-O   CN(N)c1ccccc1C([O])(O)C(=O)O + F[C](F)F       98.5
C-O   CN(N)c1ccccc1C(O)([C]=O)OC(F)(F)F + [OH]      109.4
C-H   CN(N)c1ccc[c]c1C(O)(OC(F)(F)F)C(=O)O + [H]    109.6
C-H   CN(N)c1[c]cccc1C(O)(OC(F)(F)F)C(=O)O + [H]    110.2
C-H   CN(N)c1c[c]ccc1C(O)(OC(F)(F)F)C(=O)O + [H]    112.8
C-H   CN(N)c1cc[c]cc1C(O)(OC(F)(F)F)C(=O)O + [H]    113.5
C-F   CN(N)c1ccccc1C(O)(O[C](F)F)C(=O)O + [F]       126.9

## CN(N)c1ccn[nH]1

bond  radicals formed            bond dissociation enthalpy (kcal/mol)
N-N   C[N]c1ccn[nH]1 + [NH2]     50.1
C-N   [CH3] + N[N]c1ccn[nH]1     58.9
N-H   CN([NH])c1ccn[nH]1 + [H]   79.6
C-N   C[N]N + [c]1ccn[nH]1       88.3
N-H   CN(N)C1=CC=N[N]1 + [H]     89.1
C-H   [CH2]N(N)c1ccn[nH]1 + [H]  93.4
C-H   CN(N)c1c[c]n[nH]1 + [H]    116.6
C-H   CN(N)c1[c]cn[nH]1 + [H]    120.3

## CN(N)c1nnsc1Br

bond  radicals formed           bond dissociation enthalpy (kcal/mol)
N-N   C[N]c1nnsc1Br + [NH2]     52.7
C-N   [CH3] + N[N]c1nnsc1Br     56.7
C-Br  CN(N)c1[c]snn1 + [Br]     69.9
N-H   CN([NH])c1nnsc1Br + [H]   81.7
C-N   C[N]N + Brc1[c]nns1       85.9
C-H   [CH2]N(N)c1nnsc1Br + [H]  94.0

## CN(NCc1cnsc1O)c1cc(S(C)(=O)=O)cc(Cl)n1

bond  radicals formed                                   bond dissociation enthalpy (kcal/mol)
C-N   CN([NH])c1cc(S(C)(=O)=O)cc(Cl)n1 + [CH2]c1cnsc1O  57.6
N-N   C[N]c1cc(S(C)(=O)=O)cc(Cl)n1 + [NH]Cc1cnsc1O      58.1
C-N   [CH3] + CS(=O)(=O)c1cc(Cl)nc([N]NCc2cnsc2O)c1     61.0
C-S   CN(NCc1cnsc1O)c1cc([S](=O)=O)cc(Cl)n1 + [CH3]     72.4
O-H   CN(NCc1cnsc1[O])c1cc(S(C)(=O)=O)cc(Cl)n1 + [H]    80.0
C-S   CN(NCc1cnsc1O)c1c[c]cc(Cl)n1 + C[S](=O)=O         80.2
C-N   C[N]NCc1cnsc1O + CS(=O)(=O)c1c[c]nc(Cl)c1         80.9
N-H   CN([N]Cc1cnsc1O)c1cc(S(C)(=O)=O)cc(Cl)n1 + [H]    82.1
C-H   CN(N[CH]c1cnsc1O)c1cc(S(C)(=O)=O)cc(Cl)n1 + [H]   88.3
C-H   [CH2]N(NCc1cnsc1O)c1cc(S(C)(=O)=O)cc(Cl)n1 + [H]  89.7
C-Cl  CN(NCc1cnsc1O)c1cc(S(C)(=O)=O)c[c]n1 + [Cl]       93.2
C-H   [CH2]S(=O)(=O)c1cc(Cl)nc(N(C)NCc2cnsc2O)c1 + [H]  104.5
C-C   [CH2]NN(C)c1cc(S(C)(=O)=O)cc(Cl)n1 + Oc1[c]cns1   106.0
C-H   CN(NCc1[c]nsc1O)c1cc(S(C)(=O)=O)cc(Cl)n1 + [H]    109.1
C-H   CN(NCc1cnsc1O)c1[c]c(S(C)(=O)=O)cc(Cl)n1 + [H]    114.9
C-O   CN(NCc1[c]snc1)c1cc(S(C)(=O)=O)cc(Cl)n1 + [OH]    115.1
C-H   CN(NCc1cnsc1O)c1cc(S(C)(=O)=O)[c]c(Cl)n1 + [H]    117.5

## CN(O)C1(O)NC(P(C)C)Cc2c[nH]nc21

bond  radicals formed                            bond dissociation enthalpy (kcal/mol)
C-N   C[N]O + CP(C)C1Cc2c[nH]nc2[C](O)N1         59.0
N-O   C[N]C1(O)NC(P(C)C)Cc2c[nH]nc21 + [OH]      64.0
C-P   CN(O)C1(O)N[CH]Cc2c[nH]nc21 + C[P]C        66.0
C-N   [CH3] + CP(C)C1Cc2c[nH]nc2C(O)([N]O)N1     69.9
O-H   CN([O])C1(O)NC(P(C)C)Cc2c[nH]nc21 + [H]    74.1
C-P   C[P]C1Cc2c[nH]nc2C(O)(N(C)O)N1 + [CH3]     75.0
C-O   CN(O)[C]1NC(P(C)C)Cc2c[nH]nc21 + [OH]      89.5
C-H   CN(O)C1(O)N[C](P(C)C)Cc2c[nH]nc21 + [H]    89.8
C-H   CN(O)C1(O)NC(P(C)C)[CH]c2c[nH]nc21 + [H]   90.3
C-H   [CH2]N(O)C1(O)NC(P(C)C)Cc2c[nH]nc21 + [H]  97.6
N-H   CN(O)C1(O)[N]C(P(C)C)Cc2c[nH]nc21 + [H]    98.4
C-H   [CH2]P(C)C1Cc2c[nH]nc2C(O)(N(C)O)N1 + [H]  99.4
N-H   CN(O)C1(O)NC(P(C)C)CC2=C[N]N=C21 + [H]     106.0
C-H   CN(O)C1(O)NC(P(C)C)Cc2[c][nH]nc21 + [H]    119.5

## CN(O)C1C(Cl)CC1Br

bond  radicals formed              bond dissociation enthalpy (kcal/mol)
N-O   C[N]C1C(Cl)CC1Br + [OH]      62.3
C-N   [CH3] + O[N]C1C(Cl)CC1Br     69.1
C-N   C[N]O + ClC1[CH]C(Br)C1      70.2
C-Br  CN(O)C1[CH]CC1Cl + [Br]      72.8
O-H   CN([O])C1C(Cl)CC1Br + [H]    74.3
C-Cl  CN(O)C1[CH]CC1Br + [Cl]      86.8
C-H   CN(O)[C]1C(Cl)CC1Br + [H]    91.4
C-H   [CH2]N(O)C1C(Cl)CC1Br + [H]  97.9
C-H   CN(O)C1[C](Cl)CC1Br + [H]    98.5
C-H   CN(O)C1[C](Br)CC1Cl + [H]    99.2
C-H   CN(O)C1C(Cl)[CH]C1Br + [H]   100.8